## Conformers of FC(F)(F)COCC1CCC1, calculated (isolated molecules, atoms numbered as in the SMILES, hydrogens last, machine-learned potential, ±0.1 kcal/mol)

conformer,shape,ΔE (kcal/mol)
1,F1-C2-C5-O6 -59°; C2-C5-O6-C7 -177°; C5-O6-C7-C8 -177°; O6-C7-C8-C9 54°,0.00
2,F1-C2-C5-O6 -61°; C2-C5-O6-C7 180°; C5-O6-C7-C8 -180°; O6-C7-C8-C9 174°,0.26
3,F1-C2-C5-O6 56°; C2-C5-O6-C7 84°; C5-O6-C7-C8 165°; O6-C7-C8-C9 -69°,0.39
4,F1-C2-C5-O6 70°; C2-C5-O6-C7 -77°; C5-O6-C7-C8 -162°; O6-C7-C8-C9 57°,0.39
5,F1-C2-C5-O6 180°; C2-C5-O6-C7 -179°; C5-O6-C7-C8 -179°; O6-C7-C8-C9 71°,0.64